# Acidities of COCC=CCC#N, computed (isolated molecules, 298.15 K, ±1.9 kJ/mol)

ion formed      atom  deprotonation enthalpy (kJ/mol)
COCC=C[CH-]C#N  C     1472